Calculated geometry and vibrations (gas phase, Å, at the energy minimum)

OCCNCCO, C4H11NO2:

18
OCCNCCO C4H11NO2
O -1.668 -0.327 2.367
H 1.737 0.353 -0.912
H -0.146 -1.416 3.145
H 0.823 0.441 1.840
H -0.323 -0.889 -0.488
H -1.801 0.117 1.521
H 0.889 1.739 -0.214
C -0.548 -1.164 2.165
C 0.745 0.795 -0.741
C 0.498 -0.464 1.323
N -0.111 -0.063 0.061
C 0.099 1.066 -2.076
H -0.886 1.511 -1.919
H -0.848 -2.097 1.673
O -0.017 -0.186 -2.745
H 0.717 1.757 -2.653
H 1.377 -1.110 1.192
H -0.539 -0.064 -3.538

Harmonic vibrations (cm^-1): 66, 82, 122, 203, 216, 254, 332, 350, 505, 526, 542, 817, 875, 908, 936, 949, 1058, 1089, 1109, 1119, 1157, 1171, 1213, 1243, 1277, 1287, 1327, 1370, 1375, 1414, 1449, 1463, 1495, 1502, 1513, 1519, 1526, 2971, 2975, 2989, 3021, 3068, 3069, 3073, 3100, 3506, 3758, 3866
Zero-point energy: 423 kJ/mol
Entropy at 298.15 K (vibrations below 60 cm^-1 counted as 60): 379.6 J/(mol K)
Rotational constants (GHz): 5.995, 1.082, 1.049

Cc1nc(OC(F)(F)F)c(C)[nH]1, C6H7F3N2O:

19
Cc1nc(OC(F)(F)F)c(C)[nH]1 C6H7F3N2O
H -0.768 1.917 2.245
C -2.464 -0.906 -1.140
N 1.135 0.395 0.770
F -2.742 -1.281 0.114
C 1.589 0.009 -0.457
H 3.361 -1.175 -0.294
F -1.831 -1.918 -1.718
H -2.116 1.057 1.503
O -1.762 0.246 -1.179
H 3.146 -0.325 -1.827
C -0.237 0.532 0.706
H 1.701 0.557 1.582
N 0.596 -0.112 -1.309
F -3.605 -0.700 -1.771
H -1.074 0.225 2.653
H 3.651 0.565 -0.384
C 3.023 -0.245 -0.751
C -0.516 0.205 -0.587
C -1.089 0.956 1.844

Harmonic vibrations (cm^-1): 32, 56, 65, 93, 131, 185, 225, 249, 265, 359, 378, 429, 511, 524, 550, 616, 640, 650, 684, 704, 757, 839, 937, 979, 1022, 1045, 1065, 1072, 1196, 1209, 1236, 1266, 1304, 1329, 1404, 1420, 1441, 1459, 1494, 1494, 1506, 1514, 1592, 1681, 3041, 3047, 3103, 3111, 3148, 3162, 3666
Zero-point energy: 358 kJ/mol
Entropy at 298.15 K (vibrations below 60 cm^-1 counted as 60): 449.4 J/(mol K)
Rotational constants (GHz): 1.721, 0.638, 0.518

NC(=O)CC(N)=S, C3H6N2OS:

13
NC(=O)CC(N)=S C3H6N2OS
C -0.176 -0.923 0.566
H 0.506 1.025 1.255
N -0.512 0.590 -1.841
N 0.619 -1.482 1.502
H -0.989 -0.288 -1.680
H -1.198 0.900 0.813
O -0.861 -1.592 -0.193
H 1.228 -0.930 2.074
H -0.328 0.919 -2.772
C 0.119 1.182 -0.826
C -0.186 0.594 0.539
H 0.668 -2.484 1.550
S 1.109 2.489 -0.985

Harmonic vibrations (cm^-1): 48, 60, 238, 270, 318, 379, 455, 500, 538, 551, 619, 688, 700, 846, 893, 957, 1018, 1099, 1194, 1264, 1355, 1408, 1447, 1468, 1631, 1635, 1750, 3057, 3150, 3496, 3608, 3682, 3751
Zero-point energy: 264 kJ/mol
Entropy at 298.15 K (vibrations below 60 cm^-1 counted as 60): 366.5 J/(mol K)
Rotational constants (GHz): 4.488, 1.287, 1.059

COc1ccc(C(C)=[N+]=[N-])cc1, C9H10N2O:

22
COc1ccc(C(C)=[N+]=[N-])cc1 C9H10N2O
H 3.617 1.235 -2.214
H -2.689 0.773 2.839
H -3.652 0.908 1.346
H -1.469 1.555 1.074
C 0.362 -1.516 -0.371
N 3.255 -1.991 -2.231
H 2.016 1.970 -2.149
H 0.867 -2.386 -0.771
H -4.168 -0.190 2.643
C 0.893 -0.233 -0.589
H 0.584 1.857 -0.198
C -0.801 -1.692 0.351
C -3.310 0.226 2.127
N 2.735 -1.057 -1.824
C -0.970 0.685 0.679
H 2.984 1.832 -0.680
C 2.120 -0.017 -1.347
C 2.717 1.331 -1.612
O -2.613 -0.873 1.578
H -1.206 -2.680 0.517
C -1.477 -0.592 0.883
C 0.207 0.854 -0.052

Harmonic vibrations (cm^-1): 49, 75, 114, 118, 178, 201, 213, 271, 280, 352, 384, 422, 425, 493, 504, 527, 625, 646, 676, 723, 817, 817, 838, 936, 965, 971, 1026, 1052, 1079, 1103, 1138, 1183, 1203, 1214, 1280, 1312, 1338, 1351, 1393, 1420, 1460, 1480, 1486, 1506, 1517, 1519, 1556, 1621, 1664, 2099, 3019, 3028, 3087, 3087, 3135, 3157, 3178, 3192, 3206, 3220
Zero-point energy: 460 kJ/mol
Entropy at 298.15 K (vibrations below 60 cm^-1 counted as 60): 440.6 J/(mol K)
Rotational constants (GHz): 2.613, 0.475, 0.404

C=C[C@@H](C[C@@H](C=C)[N+](=O)[O-])c1ccc(Cl)cc1, C13H14ClNO2:

31
C=C[C@@H](C[C@@H](C=C)[N+](=O)[O-])c1ccc(Cl)cc1 C13H14ClNO2
C -0.092 3.353 2.747
C -1.089 1.692 1.338
H 0.417 0.801 -1.384
H 2.167 0.992 1.909
H -2.143 3.396 2.128
H -0.339 -2.159 -1.496
H -1.198 0.166 -1.080
C -0.600 -1.371 1.093
C -0.133 -0.056 -0.993
C 0.142 -1.263 -1.879
H -1.579 -2.618 -3.489
C -1.204 2.865 2.073
C -0.142 -2.576 1.427
H 0.268 -0.178 -3.788
H 1.977 3.081 3.224
O 2.391 -0.683 -2.141
Cl -0.229 4.813 3.668
C 0.242 -0.285 0.480
H 1.288 -0.600 0.523
N 1.622 -1.570 -1.806
H -1.961 1.317 0.819
H -1.363 -1.559 -4.989
C -1.099 -1.772 -3.964
C 1.220 1.515 1.951
C -0.217 -1.020 -3.310
C 0.122 1.001 1.267
C 1.123 2.688 2.693
H -1.646 -1.129 1.258
O 1.952 -2.676 -1.410
H -0.791 -3.320 1.864
H 0.894 -2.846 1.268

Harmonic vibrations (cm^-1): 23, 29, 46, 48, 65, 81, 86, 119, 146, 181, 234, 253, 276, 287, 321, 359, 388, 408, 414, 440, 489, 524, 541, 624, 640, 654, 700, 727, 742, 778, 828, 840, 851, 878, 905, 950, 960, 962, 969, 981, 985, 1015, 1019, 1034, 1060, 1099, 1121, 1122, 1145, 1188, 1199, 1222, 1242, 1267, 1293, 1314, 1317, 1321, 1328, 1345, 1365, 1385, 1404, 1442, 1462, 1465, 1477, 1531, 1610, 1621, 1646, 1689, 1694, 3040, 3053, 3105, 3131, 3137, 3147, 3150, 3176, 3178, 3181, 3211, 3213, 3238, 3246
Zero-point energy: 642 kJ/mol
Entropy at 298.15 K (vibrations below 60 cm^-1 counted as 60): 558.4 J/(mol K)
Rotational constants (GHz): 0.882, 0.176, 0.172